Bond strengths of CC(C)(C)C1CC(=O)N(Cc2ccccc2)C1, computed (isolated molecules, 298.15 K, ±3 kJ/mol)

bond: radicals formed; bond dissociation enthalpy (kJ/mol)
C-H: CC(C)(C)C1CC(=O)N(Cc2cc[c]cc2)C1 + [H]; 472
C-H: CC(C)(C)C1CC(=O)N(Cc2c[c]ccc2)C1 + [H]; 471
C-H: CC(C)(C)C1CC(=O)N(Cc2[c]cccc2)C1 + [H]; 471
C-H: [CH2]C(C)(C)C1CC(=O)N(Cc2ccccc2)C1 + [H]; 425
C-C: [CH2]N1CC(C(C)(C)C)CC1=O + [c]1ccccc1; 403
C-H: CC(C)(C)[C]1CC(=O)N(Cc2ccccc2)C1 + [H]; 401
C-H: CC(C)(C)C1[CH]C(=O)N(Cc2ccccc2)C1 + [H]; 393
C-H: CC(C)(C)C1[CH]N(Cc2ccccc2)C(=O)C1 + [H]; 383
C-C: [CH3] + C[C](C)C1CC(=O)N(Cc2ccccc2)C1; 364
C-H: CC(C)(C)C1CC(=O)N([CH]c2ccccc2)C1 + [H]; 359
C-C: C[C](C)C + O=C1C[CH]CN1Cc1ccccc1; 353
C-N: CC(C)(C)C1C[N]C(=O)C1 + [CH2]c1ccccc1; 350